Isomers, computed (isolated molecules, 298.15 K)

C12H11Cl (±2 kJ/mol):

isomer: enthalpy above the lowest of these (kJ/mol)
CCc1ccc2cccc(Cl)c2c1: 0.0
CCc1cccc2ccc(Cl)cc12: 2.4
C=C/C=C/C=C/c1ccc(Cl)cc1: 163.2
Cl/C=C/C=C/C=C/c1ccccc1: 164.6
CC#Cc1cccc(/C=C/CCl)c1: 226.7
C#CC/C=C/Cc1ccc(Cl)cc1: 262.9

C11H10F3NO2 (±1.1 kJ/mol):

Nc1ccc(C(=O)/C=C\[C@@H](O)C(F)(F)F)cc1: 0.0
Nc1ccc(C(=O)/C=C/[C@@H](O)C(F)(F)F)cc1: 4.5

C10H9ClN2O2 (±3 kJ/mol):

Nc1ccc([C@@H]2C(=O)NC(=O)[C@H]2Cl)cc1: 0.0
O=C1NC(=O)[C@@H](c2ccncc2)[C@@H]1CCl: 12.8
CC(=O)Nc1cc(C)c(Cl)c2cnoc12: 152.8

C17H17N2OPS (±1.3 kJ/mol):

C[P@@](CCc1cc2ccccc2cn1)[C@@H]1CSc2oncc21: 0.0
C[P@@](CCc1cc2ccccc2cn1)[C@H]1CSc2oncc21: 9.7